Computed geometry and vibrations (isolated molecules, Å, at the energy minimum):

**O=C(O)/N=C\C=C\c1cccs1, C8H7NO2S**

19
O=C(O)/N=C\C=C\c1cccs1 C8H7NO2S
O 0.96 -3.68 0.86
C 0.28 -3.24 1.75
O 0.70 -3.13 3.02
N -1.06 -2.88 1.64
C -1.36 -1.80 1.01
C -0.45 -0.84 0.43
C -0.92 0.27 -0.18
C -0.13 1.30 -0.80
C -0.62 2.41 -1.45
C 0.41 3.25 -1.96
C 1.65 2.76 -1.68
S 1.59 1.29 -0.81
H 1.60 -3.47 3.03
H -2.43 -1.59 0.91
H 0.61 -1.03 0.49
H -2.00 0.41 -0.23
H -1.67 2.61 -1.56
H 0.23 4.16 -2.50
H 2.61 3.19 -1.94

Harmonic vibrations (cm^-1): 30, 34, 58, 91, 146, 149, 267, 282, 361, 376, 504, 547, 556, 581, 607, 638, 669, 716, 718, 768, 831, 854, 869, 875, 894, 920, 964, 1001, 1066, 1101, 1155, 1190, 1237, 1257, 1300, 1329, 1367, 1389, 1433, 1466, 1556, 1666, 1688, 1794, 3120, 3149, 3173, 3211, 3230, 3255, 3788
Zero-point energy: 86.1 kcal/mol
Entropy at 298.15 K (vibrations below 60 cm^-1 counted as 60): 446.1 J/(mol K)
Rotational constants (GHz): 2.196, 0.343, 0.310

**O=C/C=C\C=N/Br, C4H4BrNO**

11
O=C/C=C\C=N/Br C4H4BrNO
O -1.28 2.83 -0.24
C -0.83 1.72 -0.41
C -0.25 0.94 0.70
C 0.27 -0.30 0.60
C 0.32 -1.08 -0.63
N 0.78 -2.26 -0.84
Br 1.51 -3.15 0.65
H -0.86 1.26 -1.41
H -0.25 1.45 1.65
H 0.67 -0.78 1.48
H -0.08 -0.64 -1.55

Harmonic vibrations (cm^-1): 31, 108, 135, 182, 282, 391, 460, 485, 588, 716, 778, 918, 1006, 1010, 1024, 1155, 1245, 1326, 1403, 1441, 1601, 1662, 1740, 2979, 3142, 3186, 3204
Zero-point energy: 46.0 kcal/mol
Entropy at 298.15 K (vibrations below 60 cm^-1 counted as 60): 371.3 J/(mol K)
Rotational constants (GHz): 9.790, 0.547, 0.518

**O=C/C=C\C=N\Br, C4H4BrNO**

11
O=C/C=C\C=N\Br C4H4BrNO
O 0.48 -1.00 -2.89
C 0.19 -0.75 -1.74
C 0.70 0.45 -1.06
C 0.43 0.79 0.22
C -0.42 0.04 1.13
N -0.56 0.53 2.31
Br -1.67 -0.52 3.42
H -0.47 -1.43 -1.18
H 1.34 1.07 -1.66
H 0.85 1.70 0.63
H -0.89 -0.89 0.82

Harmonic vibrations (cm^-1): 94, 96, 152, 165, 272, 307, 400, 454, 612, 741, 788, 968, 1007, 1021, 1026, 1164, 1241, 1332, 1406, 1443, 1593, 1662, 1740, 2972, 3139, 3182, 3199
Zero-point energy: 46.0 kcal/mol
Entropy at 298.15 K (vibrations below 60 cm^-1 counted as 60): 373.1 J/(mol K)
Rotational constants (GHz): 6.968, 0.513, 0.478

**O=C/C=C/C=N\C(F)F, C5H5F2NO**

14
O=C/C=C/C=N\C(F)F C5H5F2NO
O 0.99 3.79 0.23
C 0.36 2.76 0.25
C 0.95 1.44 -0.04
C 0.20 0.33 -0.01
C 0.80 -0.97 -0.30
N 0.27 -2.13 -0.32
C -1.13 -2.25 -0.01
F -1.40 -1.77 1.23
F -1.88 -1.53 -0.89
H -0.72 2.75 0.49
H 2.00 1.42 -0.29
H -0.85 0.39 0.24
H 1.87 -0.94 -0.53
H -1.44 -3.28 -0.06

Harmonic vibrations (cm^-1): 51, 93, 98, 151, 204, 211, 347, 403, 412, 517, 586, 613, 795, 835, 978, 1008, 1018, 1042, 1091, 1098, 1133, 1181, 1258, 1328, 1400, 1402, 1413, 1431, 1650, 1695, 1750, 2948, 3121, 3161, 3180, 3206
Zero-point energy: 61.2 kcal/mol
Entropy at 298.15 K (vibrations below 60 cm^-1 counted as 60): 394.2 J/(mol K)
Rotational constants (GHz): 3.875, 0.690, 0.654

**O=C/N=C/C=C\C(=O)O, C5H5NO3**

14
O=C/N=C/C=C\C(=O)O C5H5NO3
O -0.19 2.92 2.13
C -1.21 2.42 1.71
N -1.31 1.73 0.49
C -0.51 0.75 0.30
C -0.54 0.08 -0.99
C 0.19 -0.99 -1.35
C 1.15 -1.70 -0.48
O 1.39 -1.47 0.68
O 1.77 -2.68 -1.17
H -2.17 2.51 2.23
H 0.19 0.41 1.06
H -1.22 0.51 -1.71
H 0.09 -1.39 -2.35
H 2.38 -3.10 -0.55

Harmonic vibrations (cm^-1): 36, 55, 108, 154, 169, 263, 345, 371, 408, 561, 610, 690, 733, 759, 851, 884, 1011, 1022, 1046, 1064, 1128, 1181, 1250, 1334, 1357, 1401, 1459, 1648, 1693, 1758, 1800, 3022, 3149, 3185, 3212, 3772
Zero-point energy: 62.2 kcal/mol
Entropy at 298.15 K (vibrations below 60 cm^-1 counted as 60): 396.2 J/(mol K)
Rotational constants (GHz): 4.510, 0.712, 0.628

**O=C/N=C\C=C\C(=O)O, C5H5NO3**

14
O=C/N=C\C=C\C(=O)O C5H5NO3
O 0.68 3.15 0.63
C 1.05 2.38 1.48
N 0.21 1.47 2.13
C -0.28 0.46 1.53
C -0.01 0.05 0.16
C -0.57 -1.05 -0.36
C -0.28 -1.46 -1.75
O 0.49 -0.92 -2.49
O -1.01 -2.54 -2.09
H 2.06 2.39 1.90
H -0.96 -0.18 2.10
H 0.66 0.65 -0.46
H -1.26 -1.66 0.22
H -0.77 -2.75 -3.01

Harmonic vibrations (cm^-1): 42, 68, 110, 140, 166, 238, 338, 358, 430, 598, 608, 651, 701, 758, 884, 941, 969, 1008, 1031, 1060, 1133, 1180, 1263, 1314, 1382, 1399, 1430, 1673, 1704, 1755, 1808, 3006, 3122, 3194, 3198, 3772
Zero-point energy: 62.1 kcal/mol
Entropy at 298.15 K (vibrations below 60 cm^-1 counted as 60): 397.0 J/(mol K)
Rotational constants (GHz): 4.316, 0.698, 0.616